# Isomers (calculated, gas phase, 298.15 K)

## C18H29FO2S (±0.3 kcal/mol)

isomer	relative enthalpy (kcal/mol)
CO[C@H]1CCC[C@H](C)[C@@]1(F)C(=O)[C@H]1CC[C@H]2CCCS[C@@H]2C1	3.8
CO[C@H]1CCC[C@H](C)[C@@]1(F)C(=O)[C@H]1CC[C@@H]2CCCS[C@@H]2C1	3.8
CO[C@H]1CCC[C@@H](C)[C@]1(F)C(=O)[C@@H]1CC[C@H]2CCCS[C@H]2C1	0.0
CO[C@H]1CCC[C@H](C)[C@]1(F)C(=O)[C@H]1CC[C@H]2CCCS[C@H]2C1	6.0

## C11H16N2 (±0.6 kcal/mol)

isomer	relative enthalpy (kcal/mol)
CC(C)(C)C(=N)Cc1ccncc1	7.3
CC(C)CC(=N)c1ccc(N)cc1	0.0
Cc1ccc([C@H]2N[C@@H]2N(C)C)cc1	32.2
CC(C)(C)CC(=N)c1ccncc1	6.8
Cc1ccc(CC(=N)N(C)C)cc1	8.0
Cc1ccc(N2C[C@H]2N(C)C)cc1	37.6

## C8H15N (±0.19 kcal/mol)

isomer	relative enthalpy (kcal/mol)
CN[C@]12CCC[C@@H]1CC2	23.5
CN[C@]12CCC[C@H]1CC2	0.0

## C9H17NO (±0.2 kcal/mol)

isomer	relative enthalpy (kcal/mol)
C=C(C)C/C(=N/O)C(C)(C)C	3.5
C=C(C)C/C(=N\O)C(C)(C)C	0.0

## C15H21ClF3N3O2 (±1 kcal/mol)

isomer	relative enthalpy (kcal/mol)
C[C@H](c1cnn[nH]1)C1(O[C@]2(OC(F)(F)F)CC[C@@H]2Cl)CCCCC1	27.4
NC[C@H]1C[C@H](Cl)C[C@@H](O[C@H]2CCc3n[nH]cc3C2)[C@@H]1OC(F)(F)F	0.0

## C8H10N2O (±0.5 kcal/mol)

isomer	relative enthalpy (kcal/mol)
OCc1nccc(C2CC2)n1	38.6
NC(=O)Cc1ccc(N)cc1	0.0

## C13H20F3NO (±0.8 kcal/mol)

isomer	relative enthalpy (kcal/mol)
CC(=O)N[C@H]1C[C@H]2CCCCC[C@H]2[C@@H]1C(F)(F)F	0.9
FC(F)(F)O[C@H]1N[C@H]2CCC[C@H]2[C@@H]2CCCC[C@H]21	13.0
O=C(NC1CCCCC1)C1(C(F)(F)F)CCCC1	0.0
FC(F)(F)O[C@H]1CNC[C@]23CCC[C@H]2CCC[C@H]13	15.5

## C8H14O2 (±0.2 kcal/mol)

isomer	relative enthalpy (kcal/mol)
CC(C)C/C=C\C(=O)CO	1.8
CC(C)C/C=C/C(=O)CO	0.0